**Computed isomers of C9H18N6S (isolated molecules, 298.15 K, from a machine-learned potential, ±0.7 kcal/mol)**

isomer: relative enthalpy (kcal/mol)
NC[C@H](Nc1nnns1)[C@H]1CCCNCC1: 0.0
NC[C@H]1CC[C@@H](SCn2ncc(NN)n2)C1: 6.8